Calculated proton affinities (gas phase, 298.15 K, ±2 kJ/mol):

O=C(C=CC1CCC1)OCO

| ion formed | atom | proton affinity (kJ/mol) |
| --- | --- | --- |
| OCOC(=[OH+])C=CC1CCC1 | O | 847.7 |
| O=C(C=CC1CCC1)[OH+]CO | O | 770.7 |

C=CCC(=O)NCc1ccc(Cl)cc1

| ion formed | atom | proton affinity (kJ/mol) |
| --- | --- | --- |
| C=CCC(=[OH+])NCc1ccc(Cl)cc1 | O | 905.6 |

NCCOC(=O)C(N)C=O

| ion formed | atom | proton affinity (kJ/mol) |
| --- | --- | --- |
| NC(C=O)C(=O)OCC[NH3+] | N | 954.3 |
| NCCOC(=O)C([NH3+])C=O | N | 934.8 |